Conformers, calculated (isolated molecules, atoms numbered as in the SMILES, hydrogens last, ±0.004 eV)

C[C@H](c1cc[nH]n1)[C@H](C)c1cccc2c1ccc1nnccc12

conformer: shape | relative energy (eV)
1: C1-C2-C3-C4 142°; C1-C2-C8-C9 -55°; C2-C8-C10-C11 81° | 0.000
2: C1-C2-C3-C4 -7°; C1-C2-C8-C9 55°; C2-C8-C10-C11 104° | 0.013
3: C1-C2-C3-C4 -77°; C1-C2-C8-C9 -62°; C2-C8-C10-C11 31° | 0.052
4: C1-C2-C3-C4 -74°; C1-C2-C8-C9 -62°; C2-C8-C10-C11 32° | 0.052
5: C1-C2-C3-C4 163°; C1-C2-C8-C9 62°; C2-C8-C10-C11 103° | 0.054

C[C@@H](c1cc[nH]n1)[C@H](C)c1cccc2c1ccc1nnccc12

1: C1-C2-C3-C4 -143°; C1-C2-C8-C9 -59°; C2-C8-C10-C11 101° | 0.000
2: C1-C2-C3-C4 -113°; C1-C2-C8-C9 179°; C2-C8-C10-C11 68° | 0.019
3: C1-C2-C3-C4 56°; C1-C2-C8-C9 -178°; C2-C8-C10-C11 67° | 0.020
4: C1-C2-C3-C4 56°; C1-C2-C8-C9 -180°; C2-C8-C10-C11 57° | 0.025
5: C1-C2-C3-C4 53°; C1-C2-C8-C9 177°; C2-C8-C10-C11 -117° | 0.072

C[C@H](c1cc[nH]n1)[C@H](Cn1cnc([N+](=O)[O-])n1)B(O)O

1: C1-C2-C3-C4 99°; C1-C2-C8-C9 175°; C2-C8-C9-N10 53°; C8-C9-N10-C11 -116°; N12-C13-N14-O15 -2°; hydrogen bond O20-H···N7 1.83 Å | 0.000
2: C1-C2-C3-C4 1°; C1-C2-C8-C9 52°; C2-C8-C9-N10 55°; C8-C9-N10-C11 64°; N12-C13-N14-O15 179° | 0.057
3: C1-C2-C3-C4 -34°; C1-C2-C8-C9 -163°; C2-C8-C9-N10 59°; C8-C9-N10-C11 -105°; N12-C13-N14-O15 176° | 0.141
4: C1-C2-C3-C4 160°; C1-C2-C8-C9 53°; C2-C8-C9-N10 61°; C8-C9-N10-C11 -122°; N12-C13-N14-O15 -158° | 0.144
5: C1-C2-C3-C4 145°; C1-C2-C8-C9 55°; C2-C8-C9-N10 166°; C8-C9-N10-C11 -135°; N12-C13-N14-O15 -177° | 0.227

C[C@H](c1cc[nH]n1)N1CCC[C@H]2CCCCO[C@@H]21

1: C1-C2-C3-C4 -178°; C1-C2-N8-C9 -76°; C2 on N8 equatorial; C13 on C12 equatorial; O17 on C18 equatorial | 0.000
2: C1-C2-C3-C4 -27°; C1-C2-N8-C9 78°; C2 on N8 equatorial; C13 on C12 equatorial; O17 on C18 equatorial | 0.007
3: C1-C2-C3-C4 -177°; C1-C2-N8-C9 -82°; C2 on N8 equatorial; C13 on C12 equatorial; O17 on C18 equatorial | 0.038
4: C1-C2-C3-C4 -9°; C1-C2-N8-C9 -80°; C2 on N8 equatorial; C13 on C12 equatorial; O17 on C18 equatorial | 0.068
5: C1-C2-C3-C4 124°; C1-C2-N8-C9 -69° | 0.072

C[C@H](c1cc[nH]n1)N1CCC[C@@H]2CCCCO[C@H]21

1: C1-C2-C3-C4 -173°; C1-C2-N8-C9 56°; C2 on N8 equatorial; C13 on C12 equatorial; O17 on C18 equatorial | 0.000
2: C1-C2-C3-C4 -52°; C1-C2-N8-C9 -158°; C2 on N8 equatorial; C13 on C12 equatorial; O17 on C18 equatorial | 0.015
3: C1-C2-C3-C4 -171°; C1-C2-N8-C9 56°; C2 on N8 equatorial; C13 on C12 equatorial; O17 on C18 equatorial | 0.079
4: C1-C2-C3-C4 -35°; C1-C2-N8-C9 56°; C2 on N8 equatorial; C13 on C12 equatorial; O17 on C18 equatorial | 0.081

C[C@H](c1ccc(C#N)c(Br)c1)[C@H]1CCCOC1

1: C1-C2-C3-C4 116°; C1-C2-C12-C13 -178°; C2 on C12 equatorial | 0.000
2: C1-C2-C3-C4 136°; C1-C2-C12-C13 65°; C2 on C12 equatorial | 0.034
3: C1-C2-C3-C4 -45°; C1-C2-C12-C13 65°; C2 on C12 equatorial | 0.040
4: C1-C2-C3-C4 -62°; C1-C2-C12-C13 -177° | 0.226
5: C1-C2-C3-C4 -25°; C1-C2-C12-C13 -68° | 0.258